Calculated positions (Å) and forces (kJ/mol/Å, ±0.9), one bond to hydrogen stretched or pressed. Atoms in the order of the SMILES, hydrogens last

molecule	bond	relaxed length (Å)	length (Å)	force on H, away from its neighbour (kJ/mol/Å)	energy above the relaxed shape (kJ/mol)
ClC[C@H]1[C@@H]2C=CC=C[C@@H]21	C6–H15	1.081	1.189	-269.6	16.2

## ClC[C@H]1[C@@H]2C=CC=C[C@@H]21

atom x y z Fx Fy Fz
Cl1 -1.015 2.667 -2.229 -0.6 -0.8 0.4
C2 -0.390 0.985 -2.227 1.3 0.7 0.7
C3 0.076 0.582 -0.870 2.4 2.2 -2.0
C4 -0.950 0.148 0.129 -0.3 -1.7 -0.8
C5 -0.739 0.425 1.554 1.8 5.2 14.2
C6 0.339 -0.040 2.213 32.6 58.7 238.0
C7 1.241 -1.001 1.602 3.4 -0.5 10.4
C8 1.034 -1.462 0.354 -1.9 2.3 0.3
C9 0.010 -0.880 -0.522 -1.1 -2.5 -1.1
H10 -1.206 0.352 -2.568 -0.6 -0.5 -0.2
H11 0.413 0.959 -2.959 0.4 0.3 -0.1
H12 0.924 1.127 -0.476 -1.0 -0.4 0.0
H13 -1.973 0.165 -0.225 0.5 -0.4 0.6
H14 -1.484 1.014 2.071 -0.1 -0.3 -1.2
H15 0.500 0.239 3.358 -37.1 -63.5 -259.4
H16 2.024 -1.431 2.209 0.3 0.1 -0.5
H17 1.615 -2.292 -0.024 0.0 0.3 0.0
H18 -0.403 -1.527 -1.286 0.0 0.9 0.8